## Conformers (computed, gas phase, atoms numbered as in the SMILES, hydrogens last, from a machine-learned potential, ±0.4 kJ/mol)

### C#CCC(=O)/C=C/C(O)O

conformer: shape | relative energy (kJ/mol)
1: C2-C3-C4-O5 129°; C3-C4-C6-C7 179°; C6-C7-C8-O9 123°; C7-C8-O9-H17 -55°; C7-C8-O10-H18 179° | 0.0
2: C2-C3-C4-O5 127°; C3-C4-C6-C7 -179°; C6-C7-C8-O9 -3°; C7-C8-O9-H17 180°; C7-C8-O10-H18 55° | 0.3
3: C2-C3-C4-O5 115°; C3-C4-C6-C7 -2°; C6-C7-C8-O9 -1°; C7-C8-O9-H17 179°; C7-C8-O10-H18 55° | 0.8
4: C2-C3-C4-O5 114°; C3-C4-C6-C7 0°; C6-C7-C8-O9 -18°; C7-C8-O9-H17 -58°; C7-C8-O10-H18 -177° | 1.8
5: C2-C3-C4-O5 0°; C3-C4-C6-C7 180°; C6-C7-C8-O9 0°; C7-C8-O9-H17 -180°; C7-C8-O10-H18 54° | 3.4

### CN(C)[C@@H]1CC[C@@H](C#Cc2nc(C(F)(F)F)ns2)N[C@H]1B(O)O

1: C1-N2-C4-C5 -48°; N11-C12-C13-F14 68°; N19-C20-B21-O22 131°; C20-B21-O22-H38 -179°; C20-B21-O23-H39 171°; N2 on C4 axial; C8 on C7 axial; B21 on C20 axial | 0.0
2: C1-N2-C4-C5 48°; N11-C12-C13-F14 -175°; N19-C20-B21-O22 175°; C20-B21-O22-H38 -8°; C20-B21-O23-H39 9°; hydrogen bond O22-H···N2 2.01 Å | 8.6
3: C1-N2-C4-C5 154°; N11-C12-C13-F14 177°; N19-C20-B21-O22 135°; C20-B21-O22-H38 174°; C20-B21-O23-H39 180°; N2 on C4 axial; C8 on C7 axial; B21 on C20 axial | 14.2
4: C1-N2-C4-C5 -69°; N11-C12-C13-F14 174°; N19-C20-B21-O22 138°; C20-B21-O22-H38 174°; C20-B21-O23-H39 180°; N2 on C4 axial; C8 on C7 axial; B21 on C20 axial | 18.8

### CN(C)[C@@H]1CC[C@H](C#Cc2nc(C(F)(F)F)ns2)N[C@@H]1B(O)O

1: C1-N2-C4-C5 58°; N11-C12-C13-F14 -59°; N19-C20-B21-O22 47°; C20-B21-O22-H38 -180°; C20-B21-O23-H39 14°; hydrogen bond O23-H···N2 1.82 Å | 0.0
2: C1-N2-C4-C5 -64°; N11-C12-C13-F14 58°; N19-C20-B21-O22 31°; C20-B21-O22-H38 -6°; C20-B21-O23-H39 17°; hydrogen bond O22-H···N19 2.30 Å; hydrogen bond O23-H···N2 1.94 Å | 8.7
3: C1-N2-C4-C5 -65°; N11-C12-C13-F14 57°; N19-C20-B21-O22 -148°; C20-B21-O22-H38 -173°; C20-B21-O23-H39 -12°; N2 on C4 equatorial; C8 on C7 axial; B21 on C20 axial; hydrogen bond O23-H···N19 2.29 Å | 11.4
4: C1-N2-C4-C5 36°; N11-C12-C13-F14 178°; N19-C20-B21-O22 170°; C20-B21-O22-H38 15°; C20-B21-O23-H39 -4°; hydrogen bond O23-H···N19 2.19 Å | 23.2
5: C1-N2-C4-C5 -41°; N11-C12-C13-F14 -59°; N19-C20-B21-O22 131°; C20-B21-O22-H38 179°; C20-B21-O23-H39 -179° | 43.6

### CN(C)[C@@H]1CC[C@H](C#Cc2nc(C(F)(F)F)ns2)N[C@H]1B(O)O

1: C1-N2-C4-C5 -49°; N11-C12-C13-F14 60°; N19-C20-B21-O22 -24°; C20-B21-O22-H38 2°; C20-B21-O23-H39 176°; N2 on C4 axial; C8 on C7 equatorial; B21 on C20 axial; hydrogen bond O22-H···N19 2.25 Å | 0.0
2: C1-N2-C4-C5 61°; N11-C12-C13-F14 -179°; N19-C20-B21-O22 37°; C20-B21-O22-H38 -3°; C20-B21-O23-H39 -178°; N2 on C4 equatorial; C8 on C7 axial; B21 on C20 equatorial | 0.3
3: C1-N2-C4-C5 -151°; N11-C12-C13-F14 63°; N19-C20-B21-O22 -143°; C20-B21-O22-H38 179°; C20-B21-O23-H39 -2°; N2 on C4 equatorial; C8 on C7 axial; B21 on C20 equatorial | 6.5

### COC/C=C/C=C/c1ccc(C(F)(F)F)cc1

1: C1-O2-C3-C4 179°; O2-C3-C4-C5 -1°; C4-C5-C6-C7 179°; C6-C7-C8-C9 171°; C10-C11-C12-F13 72° | 0.0
2: C1-O2-C3-C4 69°; O2-C3-C4-C5 -123°; C4-C5-C6-C7 -179°; C6-C7-C8-C9 10°; C10-C11-C12-F13 -142° | 0.7
3: C1-O2-C3-C4 177°; O2-C3-C4-C5 125°; C4-C5-C6-C7 -179°; C6-C7-C8-C9 8°; C10-C11-C12-F13 -19° | 1.7
4: C1-O2-C3-C4 177°; O2-C3-C4-C5 126°; C4-C5-C6-C7 180°; C6-C7-C8-C9 172°; C10-C11-C12-F13 -164° | 1.7
5: C1-O2-C3-C4 81°; O2-C3-C4-C5 10°; C4-C5-C6-C7 -179°; C6-C7-C8-C9 8°; C10-C11-C12-F13 -124° | 2.8

### COC/C=C\C=C/c1ccc(C(F)(F)F)cc1

1: C1-O2-C3-C4 175°; O2-C3-C4-C5 134°; C4-C5-C6-C7 169°; C6-C7-C8-C9 144°; C10-C11-C12-F13 132° | 0.0
2: C1-O2-C3-C4 -70°; O2-C3-C4-C5 128°; C4-C5-C6-C7 -172°; C6-C7-C8-C9 40°; C10-C11-C12-F13 44° | 0.2
3: C1-O2-C3-C4 -176°; O2-C3-C4-C5 -146°; C4-C5-C6-C7 176°; C6-C7-C8-C9 141°; C10-C11-C12-F13 79° | 0.7
4: C1-O2-C3-C4 177°; O2-C3-C4-C5 144°; C4-C5-C6-C7 48°; C6-C7-C8-C9 -142°; C10-C11-C12-F13 -50° | 5.3
5: C1-O2-C3-C4 178°; O2-C3-C4-C5 143°; C4-C5-C6-C7 48°; C6-C7-C8-C9 -141°; C10-C11-C12-F13 156° | 5.3